Distorted molecules, calculated positions (Å) and forces (eV/Å, ±0.009). Atoms in the order of the SMILES, hydrogens last

**N#CC(N)(N)CF**

Energy above the relaxed shape: 1.01 eV

Positions:
N1 -0.36 1.38 2.32
C2 -0.24 0.84 1.31
C3 -0.02 0.16 0.00
N4 -0.81 0.86 -0.99
N5 1.39 0.08 -0.35
C6 -0.57 -1.26 0.07
F7 0.20 -2.02 0.94
H8 -0.73 1.86 -0.89
H9 -0.46 0.61 -1.91
H10 1.82 0.99 -0.28
H11 1.87 -0.54 0.29
H12 -1.90 -1.25 0.53
H13 -0.50 -1.70 -0.92

Forces:
N1 0.00 0.04 0.07
C2 0.00 -0.04 -0.08
C3 -0.33 0.13 0.15
N4 0.06 0.02 -0.01
N5 -0.01 -0.08 -0.03
C6 -3.47 -0.13 1.57
F7 -0.31 0.18 -0.20
H8 0.00 -0.02 0.00
H9 0.00 0.01 0.01
H10 -0.02 0.00 -0.01
H11 0.02 -0.01 0.02
H12 4.33 -0.01 -1.55
H13 -0.26 -0.08 0.05

**COc1ccc(S(C)(=O)=O)[nH]1**

Energy above the relaxed shape: 3.80 eV

Positions:
C1 1.84 -3.15 -0.69
O2 0.61 -2.49 -0.30
C3 0.64 -1.22 -0.20
C4 1.60 -0.19 -0.49
C5 1.12 0.98 -0.01
C6 -0.08 0.74 0.56
S7 -1.43 1.94 1.21
C8 -2.30 2.33 -0.24
O9 -0.65 2.83 1.69
O10 -2.22 0.95 1.86
N11 -0.37 -0.57 0.47
H12 1.95 -2.79 -1.79
H13 2.76 -2.83 -0.16
H14 1.63 -4.16 -0.89
H15 2.53 -0.26 -0.87
H16 1.51 1.91 -0.10
H17 -3.13 2.99 0.28
H18 -1.65 2.87 -0.82
H19 -2.74 1.34 -0.76
H20 -1.27 -1.01 0.90

Forces:
C1 -0.19 3.01 -3.41
O2 0.61 -4.01 0.28
C3 0.96 4.80 0.75
C4 -1.63 -3.44 0.19
C5 -1.48 0.79 0.69
C6 -3.38 2.31 1.11
S7 -4.88 -18.17 -9.11
C8 -4.08 -1.31 1.99
O9 8.74 14.28 7.60
O10 -1.48 0.94 1.66
N11 -2.06 -2.54 0.34
H12 0.44 -0.25 1.60
H13 -1.02 -0.56 0.16
H14 -0.10 -1.30 1.00
H15 2.48 -0.79 -1.32
H16 1.20 2.14 -0.24
H17 1.10 -1.03 -1.78
H18 1.24 1.51 -1.81
H19 1.12 2.54 1.45
H20 2.39 1.08 -1.14